**Conformers of CO[C@@H]1SC[C@@H](CC(=O)c2cnc[nH]2)[C@@H](C(C)(C)C)N1C, calculated (isolated molecules, atoms numbered as in the SMILES, hydrogens last, machine-learned potential, ±0.4 kJ/mol)**

conformer,shape,relative energy (kJ/mol)
1,C1-O2-C3-S4 -165°; C5-C6-C7-C8 -69°; C6-C7-C8-O9 -12°; C7-C8-C10-C11 -2°; C6-C15-C16-C17 -162°,0.0
2,C1-O2-C3-S4 -63°; C5-C6-C7-C8 -67°; C6-C7-C8-O9 -17°; C7-C8-C10-C11 -2°; C6-C15-C16-C17 -162°,3.2
3,C1-O2-C3-S4 -70°; C5-C6-C7-C8 -63°; C6-C7-C8-O9 -58°; C7-C8-C10-C11 -3°; C6-C15-C16-C17 84°; O2 on C3 axial; C7 on C6 axial; C16 on C15 equatorial; C21 on N20 equatorial,5.8
4,C1-O2-C3-S4 -70°; C5-C6-C7-C8 -120°; C6-C7-C8-O9 19°; C7-C8-C10-C11 5°; C6-C15-C16-C17 -46°; O2 on C3 axial; C7 on C6 axial; C16 on C15 equatorial; C21 on N20 equatorial,7.9
5,C1-O2-C3-S4 -165°; C5-C6-C7-C8 -57°; C6-C7-C8-O9 112°; C7-C8-C10-C11 -4°; C6-C15-C16-C17 -164°,8.0